Reaction enthalpies from bond strengths (computed, isolated molecules, 298.15 K, bond dissociation enthalpies in kcal/mol, from a machine-learned potential, ±0.5 kcal/mol):

C1=CC(C2CCC2)CCC1 + chlorine, ClCl → ClC1C=CCCC1 + chlorocyclobutane, ClC1CCC1: ΔH -24.8 kcal/mol
  broken: C-C in C1=CC(C2CCC2)CCC1 74.8, Cl-Cl in chlorine, ClCl 57.8
  formed: C-Cl in ClC1C=CCCC1 70.2, C-Cl in chlorocyclobutane, ClC1CCC1 87.2

CC(F)c1cccs1 + hydrogen, [H][H] → thiophene, c1ccsc1 + CCF: ΔH -5.5 kcal/mol
  broken: C-C in CC(F)c1cccs1 107.5, H-H in hydrogen, [H][H] 104.1
  formed: C-H in thiophene, c1ccsc1 117.9, C-H in CCF 99.2

OCC(O)(O)CF + water, O → OCC(O)(O)C(O)F + hydrogen, [H][H]: ΔH 8.3 kcal/mol
  broken: C-H in OCC(O)(O)CF 100.5, O-H in water, O 118.6
  formed: C-O in OCC(O)(O)C(O)F 106.7, H-H in hydrogen, [H][H] 104.1